**Reaction enthalpies from bond strengths (calculated, isolated molecules, 298.15 K, bond dissociation enthalpies in kJ/mol, ±2 kJ/mol)**

Clc1cccc(CCBr)c1 + CCl (chloromethane) → Cc1cccc(CCBr)c1 + ClCl (chlorine)
Broken: C-Cl in Clc1cccc(CCBr)c1 405.1, C-Cl in CCl (chloromethane) 349.7
Formed: C-C in Cc1cccc(CCBr)c1 432.1, Cl-Cl in ClCl (chlorine) 242.0
ΔH = 754.8 - 674.1 = 80.7 kJ/mol